Computed geometry (gas phase, Å, at the energy minimum)

28
C9H16N2S
H -1.76 -0.54 -0.36
H 1.68 0.21 -3.13
H -0.91 2.09 -0.38
C -0.03 1.45 -0.43
H -0.31 1.34 2.52
H -1.83 0.88 1.72
H 0.95 0.04 0.85
H -1.14 -0.59 3.57
H -1.18 -2.89 0.10
C -0.71 -0.80 -0.17
H 2.73 0.57 -0.91
H -1.32 -2.69 2.60
S 1.43 2.53 -0.34
H 3.20 1.99 -1.86
H 1.15 1.90 -3.17
C -0.07 0.34 0.61
C -0.80 0.56 1.92
H -0.83 0.92 -2.40
C -0.67 -2.08 0.62
C 1.33 1.04 -2.52
N -0.03 -0.77 -1.47
H 0.36 -2.37 0.81
H 0.91 -1.12 -1.33
H -2.43 -1.61 1.76
C -1.37 -1.81 1.96
C 2.35 1.44 -1.45
C 0.04 0.67 -1.79
N -0.73 -0.70 2.66

Structure: C1C[C@@H]2N[C@@H]3CCS[C@@H]3[C@H]2CN1

28
C9H16N2S
H -0.83 -1.33 -3.16
C -0.75 -1.83 -2.18
H 0.51 2.39 3.38
C 0.57 -1.47 -1.52
C -1.91 0.02 -1.21
S -1.23 1.21 2.20
H 0.16 0.84 4.16
H 2.48 0.79 -0.52
C 0.68 0.03 -1.21
H -2.71 -1.81 -1.61
C -0.64 0.61 -0.61
H -2.06 0.47 -2.20
C 0.32 1.33 3.20
H 0.93 0.57 -2.12
C -0.36 0.38 0.86
H 1.42 -1.76 -2.15
C 1.05 0.92 0.95
H 0.65 -2.02 -0.58
N -1.83 -1.43 -1.29
N 1.72 0.24 -0.16
H -2.76 0.29 -0.58
H -0.80 -2.90 -2.35
H -0.35 -0.70 1.06
H 1.54 -0.38 2.59
C 1.46 0.69 2.39
H 2.42 1.16 2.65
H 0.99 2.00 0.79
H -0.66 1.69 -0.78

Structure: C1C[C@@H]2N[C@@H]3CCS[C@H]3[C@@H]2CN1

28
C9H16N2S
H -2.64 1.12 0.39
H 0.84 0.85 2.68
S -1.02 0.50 -2.63
C 0.43 -0.33 0.93
C 0.48 -0.15 2.43
H -0.26 1.68 0.77
H 0.30 -1.03 -3.96
H 0.46 -1.29 -1.29
C -0.95 -0.35 2.92
H -0.04 -1.32 0.75
H 0.70 0.65 -4.35
H 2.24 0.83 -2.52
H 1.14 -0.88 2.91
N -1.89 0.55 2.24
H 2.26 -1.02 0.27
H -1.21 -1.41 2.76
H -1.02 -0.16 3.99
C 1.00 -0.34 -1.22
H 0.48 1.71 -1.27
C -1.92 0.41 0.78
H -2.81 0.42 2.62
N 1.64 -0.24 0.10
C -0.04 0.76 -1.14
C 0.51 -0.05 -3.54
C -0.51 0.72 0.32
H 2.37 -0.91 -2.83
H -2.22 -0.60 0.45
C 1.69 -0.11 -2.54

Structure: C1C[C@@H]2N[C@@H]3CCS[C@H]3[C@H]2CN1

28
C9H16N2S
H -2.44 1.84 -2.94
H 0.38 2.21 0.75
S -1.76 -0.40 -2.36
C -0.40 -0.17 -1.20
C 1.10 -1.34 2.59
H 1.77 0.71 2.59
N 0.65 1.52 0.06
C 0.92 0.13 2.22
H 2.08 -1.66 2.22
H 0.54 -0.43 -1.70
H -1.27 -0.37 0.74
H 0.84 -2.45 0.10
H -1.30 1.21 -4.13
H 0.61 1.76 -2.77
H -0.89 -2.77 0.28
C -0.36 1.97 -2.30
C 0.81 0.20 0.71
N 0.01 -2.15 2.05
H 1.11 -1.46 3.67
H 1.73 -0.25 0.31
H -0.50 3.05 -2.28
C -0.08 -2.11 0.59
H -1.40 1.57 -0.50
H 0.01 0.52 2.68
C -0.41 1.33 -0.93
C -0.36 -0.67 0.23
H 0.12 -3.11 2.37
C -1.51 1.30 -3.07

Structure: C1C[C@@H]2N[C@H]3CCS[C@@H]3[C@H]2CN1

18
C8H7NO2
C -1.81 -1.18 1.67
H 1.70 1.43 -1.84
C 0.34 1.18 -0.19
H 0.99 1.58 0.59
N -0.52 2.37 -0.59
H -2.24 -1.72 2.49
O -0.53 2.59 -1.77
C 2.09 -0.39 -0.88
C -2.16 -1.29 0.37
C -0.77 -0.20 1.72
H -0.24 0.15 2.58
C 1.16 0.62 -1.35
H 3.52 -1.97 -0.10
H -2.88 -1.89 -0.16
C -0.57 0.20 0.44
O -1.42 -0.46 -0.41
H 0.49 0.20 -2.10
C 2.85 -1.23 -0.46

Structure: C#CC[C@@H](N=O)c1ccco1

28
C11H15ClS
C 0.91 -0.46 -1.74
H 0.51 -0.82 -2.69
H -0.71 2.65 3.75
C -0.93 0.50 3.82
C 2.96 -1.10 -1.71
C -2.43 0.01 0.20
H -3.26 -0.70 0.34
C -1.57 1.70 1.94
H 1.36 -2.62 -1.17
Cl -0.68 1.72 -1.86
C -0.17 0.24 -0.96
H 3.88 -1.10 -1.13
C -1.02 1.74 3.25
H 3.13 -1.63 -2.64
H 1.71 -1.40 0.07
H 2.42 0.75 -2.90
H 2.45 0.95 -1.14
H -0.57 0.24 4.80
C -1.90 0.44 1.53
C -1.37 -0.64 -0.69
H -1.00 -1.55 -0.21
H -1.72 2.57 1.31
C 1.68 -1.59 -1.01
H 0.24 0.62 -0.02
H -2.84 0.89 -0.30
S -1.52 -0.71 2.76
C 2.26 0.25 -1.95
H -1.82 -0.93 -1.64

Structure: Cl[C@@H](CCc1cccs1)C1CCC1